Proton affinities, computed (gas phase, 298.15 K, ±1.9 kJ/mol)

CSc1cc(C)n[nH]1:

| ion formed | atom | proton affinity (kJ/mol) |
| --- | --- | --- |
| CSc1cc(C)[nH+][nH]1 | N | 931.9 |
| C[SH+]c1cc(C)n[nH]1 | S | 805.4 |

CSc1cc(F)[nH]n1:

| ion formed | atom | proton affinity (kJ/mol) |
| --- | --- | --- |
| CSc1cc(F)[nH][nH+]1 | N | 889.4 |
| C[SH+]c1cc(F)[nH]n1 | S | 821.2 |

CSc1cc(O)[nH]n1:

| ion formed | atom | proton affinity (kJ/mol) |
| --- | --- | --- |
| CSc1cc(O)[nH][nH+]1 | N | 921.1 |
| C[SH+]c1cc(O)[nH]n1 | S | 841.3 |
| CSc1cc([OH2+])[nH]n1 | O | 683.8 |

CSc1cc[nH]n1:

| ion formed | atom | proton affinity (kJ/mol) |
| --- | --- | --- |
| CSc1cc[nH][nH+]1 | N | 908.0 |
| C[SH+]c1cc[nH]n1 | S | 839.9 |